Computed electron affinities of radicals (isolated molecules, 298.15 K, machine-learned potential, ±0.5 kcal/mol)

| radical | anion | electron affinity (kcal/mol) |
| --- | --- | --- |
| CS(=O)CC([NH])C1CC1 | CS(=O)CC([NH-])C1CC1 | 35.3 |
| CS(=O)[CH]C(N)C1CC1 | CS(=O)[CH-]C(N)C1CC1 | 40.6 |
| [CH2]S(=O)CC(N)C1CC1 | [CH2-]S(=O)CC(N)C1CC1 | 43.4 |
| N#C[CH]NC(=O)NC[N+](=O)[O-] | N#C[CH-]NC(=O)NC[N+](=O)[O-] | 53.4 |
| N#CC[N]C(=O)NC[N+](=O)[O-] | N#CC[N-]C(=O)NC[N+](=O)[O-] | 85.6 |
| N#CCNC(=O)[N]C[N+](=O)[O-] | N#CCNC(=O)[N-]C[N+](=O)[O-] | 88.2 |
| Cc1ccc(OS([O])(=O)=O)cc1 | Cc1ccc(OS(=O)(=O)[O-])cc1 | 115.7 |